# Computed conformers (isolated molecules, atoms numbered as in the SMILES, hydrogens last, machine-learned potential, ±0.1 kcal/mol)

## O=C(Nc1nnn([C@@H](O)c2nncs2)n1)c1cncnn1

conformer: shape | energy above the lowest (kcal/mol)
1: O1-C2-N3-C4 -3°; C2-N3-C4-N5 -168°; N6-N7-C8-O9 -41°; N7-C8-O9-H24 98°; N7-C8-C10-N11 -115°; hydrogen bond O9-H···N11 2.14 Å | 0.00
2: O1-C2-N3-C4 -3°; C2-N3-C4-N5 -167°; N6-N7-C8-O9 -38°; N7-C8-O9-H24 99°; N7-C8-C10-N11 -115°; hydrogen bond O9-H···N11 2.14 Å | 0.02
3: O1-C2-N3-C4 0°; C2-N3-C4-N5 -179°; N6-N7-C8-O9 125°; N7-C8-O9-H24 54°; N7-C8-C10-N11 36° | 0.31
4: O1-C2-N3-C4 -2°; C2-N3-C4-N5 28°; N6-N7-C8-O9 114°; N7-C8-O9-H24 102°; N7-C8-C10-N11 -117°; hydrogen bond O9-H···N11 2.11 Å | 0.54
5: O1-C2-N3-C4 165°; C2-N3-C4-N5 156°; N6-N7-C8-O9 127°; N7-C8-O9-H24 101°; N7-C8-C10-N11 -114°; hydrogen bond O9-H···N11 2.11 Å | 1.03

## O=C(Nc1nnn[nH]1)C1CCCC1

1: O1-C2-N3-C4 -1°; C2-N3-C4-N5 -179°; O1-C2-C9-C10 83°; hydrogen bond N8-H···O1 2.12 Å | 0.00
2: O1-C2-N3-C4 0°; C2-N3-C4-N5 180°; O1-C2-C9-C10 -65°; hydrogen bond N8-H···O1 2.12 Å | 0.02
3: O1-C2-N3-C4 2°; C2-N3-C4-N5 178°; O1-C2-C9-C10 18°; hydrogen bond N8-H···O1 2.13 Å | 0.37
4: O1-C2-N3-C4 0°; C2-N3-C4-N5 179°; O1-C2-C9-C10 103°; hydrogen bond N8-H···O1 2.12 Å | 1.15

## O=C(Nc1nnn[nH]1)[C@@H]1CNC[C@@H](OC2C[C@@H]3CCC[C@H]3C2)C1

1: O1-C2-N3-C4 -1°; C2-N3-C4-N5 -178°; O1-C2-C9-C10 -150°; C12-C13-O14-C15 -157°; C13-O14-C15-C16 157°; C2 on C9 axial; O14 on C13 equatorial; hydrogen bond N3-H···N11 1.94 Å; hydrogen bond N8-H···O1 2.11 Å | 0.00
2: O1-C2-N3-C4 1°; C2-N3-C4-N5 178°; O1-C2-C9-C10 1°; C12-C13-O14-C15 -84°; C13-O14-C15-C16 -70°; C2 on C9 axial; O14 on C13 equatorial; hydrogen bond N8-H···O1 2.14 Å | 3.95

## O=C(Nc1nnn[nH]1)[C@@H]1CNC[C@@H](OC2C[C@H]3CCC[C@@H]3C2)C1

1: O1-C2-N3-C4 -1°; C2-N3-C4-N5 -178°; O1-C2-C9-C10 -152°; C12-C13-O14-C15 -168°; C13-O14-C15-C16 146°; C2 on C9 axial; O14 on C13 equatorial; hydrogen bond N3-H···N11 1.95 Å; hydrogen bond N8-H···O1 2.11 Å | 0.00
2: O1-C2-N3-C4 0°; C2-N3-C4-N5 -180°; O1-C2-C9-C10 68°; C12-C13-O14-C15 -84°; C13-O14-C15-C16 -80°; C2 on C9 equatorial; O14 on C13 axial; hydrogen bond N8-H···O1 2.12 Å | 2.43
3: O1-C2-N3-C4 0°; C2-N3-C4-N5 180°; O1-C2-C9-C10 -135°; C12-C13-O14-C15 -172°; C13-O14-C15-C16 64°; hydrogen bond N3-H···N11 2.08 Å; hydrogen bond N8-H···O1 2.12 Å | 4.33

## O=C(Nc1nnn[nH]1)[C@@H]1CNC[C@@H](O[C@@H]2C[C@H]3CCC[C@H]3C2)C1

1: O1-C2-N3-C4 0°; C2-N3-C4-N5 180°; O1-C2-C9-C10 68°; C12-C13-O14-C15 -177°; C13-O14-C15-C16 177°; C2 on C9 equatorial; O14 on C13 axial; hydrogen bond N8-H···O1 2.12 Å | 0.00
2: O1-C2-N3-C4 1°; C2-N3-C4-N5 179°; O1-C2-C9-C10 67°; C12-C13-O14-C15 -104°; C13-O14-C15-C16 -172°; C2 on C9 equatorial; O14 on C13 axial; hydrogen bond N8-H···O1 2.12 Å | 0.35
3: O1-C2-N3-C4 0°; C2-N3-C4-N5 180°; O1-C2-C9-C10 68°; C12-C13-O14-C15 -168°; C13-O14-C15-C16 -103°; C2 on C9 equatorial; O14 on C13 axial; hydrogen bond N8-H···O1 2.12 Å | 1.04
4: O1-C2-N3-C4 0°; C2-N3-C4-N5 180°; O1-C2-C9-C10 -135°; C12-C13-O14-C15 -96°; C13-O14-C15-C16 -167°; hydrogen bond N3-H···N11 2.07 Å; hydrogen bond N8-H···O1 2.12 Å | 2.34
5: O1-C2-N3-C4 1°; C2-N3-C4-N5 179°; O1-C2-C9-C10 6°; C12-C13-O14-C15 -68°; C13-O14-C15-C16 -143°; C2 on C9 axial; O14 on C13 equatorial; hydrogen bond N8-H···O1 2.14 Å | 2.71

## O=C(Nc1nnn[nH]1)N(C#C[C@@H]1CNCSC1)c1ccccc1

1: O1-C2-N3-C4 6°; C2-N3-C4-N5 174°; O1-C2-N9-C10 -176°; C2-N9-C18-C19 140°; C11 on C12 axial; hydrogen bond N8-H···O1 2.13 Å | 0.00
2: O1-C2-N3-C4 -2°; C2-N3-C4-N5 -179°; O1-C2-N9-C10 175°; C2-N9-C18-C19 134°; C11 on C12 equatorial; hydrogen bond N8-H···O1 2.13 Å | 4.22
3: O1-C2-N3-C4 -1°; C2-N3-C4-N5 -179°; O1-C2-N9-C10 174°; C2-N9-C18-C19 -47°; C11 on C12 equatorial; hydrogen bond N8-H···O1 2.13 Å | 4.28
4: O1-C2-N3-C4 -2°; C2-N3-C4-N5 -177°; O1-C2-N9-C10 -6°; C2-N9-C18-C19 107°; C11 on C12 axial; hydrogen bond N8-H···O1 2.13 Å | 5.61
5: O1-C2-N3-C4 -1°; C2-N3-C4-N5 -178°; O1-C2-N9-C10 176°; C2-N9-C18-C19 -46°; C11 on C12 equatorial; hydrogen bond N8-H···O1 2.14 Å | 6.63